Conformers, calculated (isolated molecules, atoms numbered as in the SMILES, hydrogens last, machine-learned potential, ±0.1 kcal/mol)

**FC(F)c1nc(C(F)F)c2c(C[C@H]3CCCCO3)cnnc2n1**

| conformer | shape | energy above the lowest (kcal/mol) |
| --- | --- | --- |
| 1 | F1-C2-C4-N5 -59°; N5-C6-C7-F8 -114°; C10-C11-C12-C13 86°; C11-C12-C13-C14 176°; C12 on C13 equatorial | 0.00 |
| 2 | F1-C2-C4-N5 -101°; N5-C6-C7-F8 -3°; C10-C11-C12-C13 -83°; C11-C12-C13-C14 -62°; C12 on C13 equatorial | 2.01 |
| 3 | F1-C2-C4-N5 -132°; N5-C6-C7-F8 112°; C10-C11-C12-C13 102°; C11-C12-C13-C14 -54°; C12 on C13 equatorial | 2.86 |
| 4 | F1-C2-C4-N5 -112°; N5-C6-C7-F8 118°; C10-C11-C12-C13 84°; C11-C12-C13-C14 67°; C12 on C13 equatorial | 3.12 |
| 5 | F1-C2-C4-N5 -102°; N5-C6-C7-F8 -116°; C10-C11-C12-C13 -97°; C11-C12-C13-C14 170°; C12 on C13 equatorial | 4.14 |

**NC(=O)c1nc(F)c(CCO)c(C=O)n1**

| conformer | shape | energy above the lowest (kcal/mol) |
| --- | --- | --- |
| 1 | H16-N1-C2-O3 -180°; N1-C2-C4-N5 0°; C6-C8-C9-C10 -86°; C8-C9-C10-O11 -55°; C9-C10-O11-H22 -49°; hydrogen bond O11-H···O14 2.10 Å | 0.00 |
| 2 | H16-N1-C2-O3 180°; N1-C2-C4-N5 0°; C6-C8-C9-C10 -97°; C8-C9-C10-O11 59°; C9-C10-O11-H22 -174° | 1.10 |
| 3 | H16-N1-C2-O3 179°; N1-C2-C4-N5 -179°; C6-C8-C9-C10 97°; C8-C9-C10-O11 -58°; C9-C10-O11-H22 175° | 1.82 |
| 4 | H16-N1-C2-O3 0°; N1-C2-C4-N5 179°; C6-C8-C9-C10 -94°; C8-C9-C10-O11 -176°; C9-C10-O11-H22 72° | 2.12 |
| 5 | H16-N1-C2-O3 180°; N1-C2-C4-N5 180°; C6-C8-C9-C10 -82°; C8-C9-C10-O11 -59°; C9-C10-O11-H22 178° | 2.15 |

**C#CN1CO[C@]2(S(C)(=O)=O)[C@H](CC[C@H]2OC)C1**

| conformer | shape | energy above the lowest (kcal/mol) |
| --- | --- | --- |
| 1 | O5-C6-S7-C8 45°; C13-C14-O15-C16 -69° | 0.00 |
| 2 | O5-C6-S7-C8 49°; C13-C14-O15-C16 -155° | 0.02 |
| 3 | O5-C6-S7-C8 45°; C13-C14-O15-C16 -69° | 2.56 |
| 4 | O5-C6-S7-C8 49°; C13-C14-O15-C16 -155° | 2.65 |

**C#CN1CO[C@]2(S(C)(=O)=O)[C@H](CC[C@@H]2OC)C1**

| conformer | shape | energy above the lowest (kcal/mol) |
| --- | --- | --- |
| 1 | O5-C6-S7-C8 40°; C13-C14-O15-C16 80° | 0.00 |
| 2 | O5-C6-S7-C8 41°; C13-C14-O15-C16 158° | 0.74 |
| 3 | O5-C6-S7-C8 -12°; C13-C14-O15-C16 87° | 2.52 |
| 4 | O5-C6-S7-C8 148°; C13-C14-O15-C16 159° | 3.52 |
| 5 | O5-C6-S7-C8 43°; C13-C14-O15-C16 -60° | 4.74 |

**C#CN1CO[C@]2(S(C)(=O)=O)[C@@H](CC[C@H]2OC)C1**

| conformer | shape | energy above the lowest (kcal/mol) |
| --- | --- | --- |
| 1 | O5-C6-S7-C8 51°; C13-C14-O15-C16 -68° | 0.00 |
| 2 | O5-C6-S7-C8 55°; C13-C14-O15-C16 -154° | 0.48 |
| 3 | O5-C6-S7-C8 -167°; C13-C14-O15-C16 -92° | 0.58 |
| 4 | O5-C6-S7-C8 52°; C13-C14-O15-C16 -70° | 0.60 |
| 5 | O5-C6-S7-C8 55°; C13-C14-O15-C16 -154° | 2.58 |

**C#CN1CO[C@]2(S(C)(=O)=O)[C@@H](CC[C@@H]2OC)C1**

| conformer | shape | energy above the lowest (kcal/mol) |
| --- | --- | --- |
| 1 | O5-C6-S7-C8 47°; C13-C14-O15-C16 71° | 0.00 |
| 2 | O5-C6-S7-C8 53°; C13-C14-O15-C16 -33° | 1.29 |
| 3 | O5-C6-S7-C8 56°; C13-C14-O15-C16 -50° | 3.75 |